**Geometry, calculated (gas phase, Å, at the energy minimum)**

**C[C@H](CO)[C@H]1C[C@H]2C[C@H]3CC[C@H]3[C@@H]2S1, C12H20OS**

Rotational constants (GHz): 1.196, 0.376, 0.335

34
C[C@H](CO)[C@H]1C[C@H]2C[C@H]3CC[C@H]3[C@@H]2S1 C12H20OS
C 2.1503 -1.3973 -0.4002
C -1.2203 2.6875 1.2154
C 1.0390 -0.4387 -0.0128
C -1.7280 1.4383 1.9349
H 1.0914 0.4471 -0.6553
H -3.6250 0.4139 2.2270
C 1.5744 -1.9748 -1.7413
H 3.1367 -1.5262 -3.3106
H 0.6367 2.4251 1.6670
C 3.3336 -0.7978 -1.1867
H -1.4020 0.5579 -0.6190
H -1.5037 1.5799 2.9956
O 0.0206 3.1675 1.6917
H 4.2271 -1.4131 -1.1038
C -3.2429 1.3266 1.7691
C -1.3710 -0.3111 0.0429
H -1.4341 -0.6607 2.1637
H -3.5229 1.3141 0.7147
C 2.5693 -1.0623 -2.5071
H -1.9331 3.4955 1.3802
C -0.2233 -1.2101 -0.3613
H -0.5417 -2.5108 -2.0994
H 3.5965 0.2342 -0.9599
H -3.7413 2.1746 2.2362
C 0.0611 -1.6568 -1.7946
H -1.1832 2.5120 0.1334
H -0.1361 -0.8408 -2.4945
H 2.0819 -0.1695 -2.8978
C -1.0749 0.1219 1.4933
H -0.2354 -2.1005 0.2789
H 2.3749 -2.0964 0.4039
H 1.7879 -3.0319 -1.8877
S 0.7793 0.1068 1.6901
H -2.3420 -0.8041 -0.0059

**CNc1ccc2c(C(N)=O)ccc(O[C@]34CC[C@H]3C4)c2c1, C17H18N2O2**

Rotational constants (GHz): 0.365, 0.233, 0.149

39
CNc1ccc2c(C(N)=O)ccc(O[C@]34CC[C@H]3C4)c2c1 C17H18N2O2
H 1.0171 -0.6738 1.8209
H -2.7888 -2.0941 3.2048
H 2.9204 -0.6873 -2.2584
H 4.0797 1.8957 0.0592
C 3.5671 1.7492 -0.8782
C -1.8219 0.6199 -1.8478
H -0.9042 -2.0436 4.5783
C -2.6242 0.0114 -0.9097
C -0.4389 0.7847 -1.6416
H 2.2750 0.5799 -3.3268
O 1.4621 0.4201 -0.1995
H 1.8677 3.0494 -0.3985
C 2.3307 2.5412 -1.2320
C 1.0879 -1.5906 4.2102
N -4.4287 -0.3378 -2.4725
H 1.8139 -1.9930 3.5047
H 0.1590 1.2874 -2.3857
H -3.8643 -1.2281 1.1903
C 2.8057 0.3854 -2.3951
N -0.2500 -1.9716 3.8186
C -2.1961 -1.5933 2.4491
C 0.1319 0.3150 -0.4854
H -2.2632 1.0177 -2.7511
H 1.2227 -0.5049 4.2558
H 1.3006 -2.0148 5.1875
C -0.6520 -0.3308 0.5139
H 2.2638 3.0487 -2.1878
H -5.4020 -0.5142 -2.6477
C -0.0452 -0.8107 1.6988
C -2.0463 -0.4720 0.3024
O -4.9440 0.0476 -0.3095
C 2.2544 1.0542 -1.1451
C 4.1484 1.1419 -2.1535
H 4.9756 0.4612 -1.9727
C -4.0913 -0.0996 -1.1671
C -2.7987 -1.1232 1.3177
C -0.8010 -1.4416 2.6630
H -3.7564 -0.7492 -3.0915
H 4.4334 1.8638 -2.9177

**C=CCCSSCCCl, C6H11ClS2**

Rotational constants (GHz): 1.073, 0.599, 0.429

20
C=CCCSSCCCl C6H11ClS2
S -0.7730 1.3119 1.4100
H -2.3499 -1.6178 -2.5182
H 2.7615 -0.4988 1.4230
Cl 3.6764 1.1616 -0.8419
H -2.7738 0.4457 0.5902
C 2.5428 1.4404 0.5134
H -2.0738 -1.8585 -0.1474
C -1.3398 -1.0598 -0.0216
S 0.7782 0.3722 2.3328
C -1.8905 -0.0588 0.9875
H 1.5162 -0.4213 0.1711
C 1.9775 0.1239 0.9909
H -0.4462 -1.5197 0.4095
H -1.3561 -0.3577 -3.4337
H 1.7568 2.0919 0.1425
C -1.0296 -0.4557 -1.3550
H -2.1684 -0.5569 1.9146
H 3.0947 1.9447 1.3004
C -1.6087 -0.8290 -2.4952
H -0.2944 0.3415 -1.3729

**CC(=O)/C=C/c1cccc(NC(C)=O)c1, C12H13NO2**

Rotational constants (GHz): 1.130, 0.257, 0.210

28
CC(=O)/C=C/c1cccc(NC(C)=O)c1 C12H13NO2
C 1.9776 2.1032 -0.0434
H 1.5470 1.8726 2.0385
H -0.6045 -0.6976 -0.6519
C 1.3268 1.5299 1.0383
C 0.1166 0.0836 -0.4772
N 0.5467 0.2843 -2.8940
H -2.4887 -1.9709 4.7889
C 0.3895 0.5155 0.8244
C -1.9868 -1.6213 3.8928
H -1.2070 -1.1206 -5.2325
C -1.0167 -0.5314 4.2774
O -0.9737 -1.4050 -2.6735
O -0.8662 -0.2064 5.4416
H 0.4407 -1.7257 -5.0961
C -0.2717 -0.7051 -3.3755
H -1.0394 -0.9001 1.6042
H 1.0791 0.7894 -3.5796
H 0.1649 -0.0032 -5.3944
C -0.2366 0.1493 3.2250
H -2.7230 -1.2515 3.1802
H 0.4383 0.9085 3.5980
C 0.7744 0.6640 -1.5607
C 1.7066 1.6778 -1.3369
H 2.2184 2.1331 -2.1755
C -0.2107 -0.8817 -4.8739
H 2.7017 2.8891 0.1164
H -1.4591 -2.4511 3.4230
C -0.3444 -0.1289 1.9165